**Conformers (computed, gas phase, atoms numbered as in the SMILES, hydrogens last, from a machine-learned potential, ±0.1 kcal/mol)**

**C[C@H]1CC[C@H]2CSC[C@H]2CC1**

conformer,shape,relative energy (kcal/mol)
1,differs in other angles,0.00
2,differs in other angles,0.50
3,differs in other angles,0.86
4,differs in other angles,1.86
5,differs in other angles,2.23

**C[C@@H]1CC[C@H]2CSC[C@H]2CC1**

conformer,shape,relative energy (kcal/mol)
1,differs in other angles,0.00
2,differs in other angles,1.47
3,differs in other angles,3.01
4,differs in other angles,4.03

**CC[C@H](CO)[Si@@](CC)(COC(=O)c1nnno1)CC(=O)O**

conformer,shape,relative energy (kcal/mol)
1,C1-C2-C3-C4 -70°; C2-C3-C4-O5 -72°; C3-C4-O5-H30 78°; C2-C3-Si6-C7 171°; C3-Si6-C7-C8 163°,0.00
2,C1-C2-C3-C4 -73°; C2-C3-C4-O5 -75°; C3-C4-O5-H30 75°; C2-C3-Si6-C7 36°; C3-Si6-C7-C8 -171°,0.28
3,C1-C2-C3-C4 -82°; C2-C3-C4-O5 -76°; C3-C4-O5-H30 171°; C2-C3-Si6-C7 -172°; C3-Si6-C7-C8 -88°; hydrogen bond O21-H···O5 1.88 Å,0.80
4,C1-C2-C3-C4 -164°; C2-C3-C4-O5 -69°; C3-C4-O5-H30 73°; C2-C3-Si6-C7 24°; C3-Si6-C7-C8 70°,1.55
5,C1-C2-C3-C4 -173°; C2-C3-C4-O5 164°; C3-C4-O5-H30 -75°; C2-C3-Si6-C7 45°; C3-Si6-C7-C8 -73°,2.23

**C[S@](=O)C1=C[C@H](S)C1**

conformer,shape,relative energy (kcal/mol)
1,C1-S2-C4-C5 121°; C5-C6-S7-H14 -46°,0.00
2,C1-S2-C4-C5 120°; C5-C6-S7-H14 179°,0.57
3,C1-S2-C4-C5 -21°; C5-C6-S7-H14 -49°,1.36
4,C1-S2-C4-C5 -18°; C5-C6-S7-H14 -177°,1.98
5,C1-S2-C4-C5 -18°; C5-C6-S7-H14 74°,2.02

**C[S@](=O)C1=C[C@@H](S)C1**

conformer,shape,relative energy (kcal/mol)
1,C1-S2-C4-C5 120°; C5-C6-S7-H14 46°,0.00
2,C1-S2-C4-C5 122°; C5-C6-S7-H14 -72°,0.81
3,C1-S2-C4-C5 -19°; C5-C6-S7-H14 50°,1.05
4,C1-S2-C4-C5 -119°; C5-C6-S7-H14 -73°,1.11

**CC(=O)Nc1cnn(C(F)(F)F)c1**

conformer,shape,relative energy (kcal/mol)
1,C1-C2-N4-C5 -177°; C2-N4-C5-C6 178°; N7-N8-C9-F10 -61°,0.00
2,C1-C2-N4-C5 -178°; C2-N4-C5-C6 0°; N7-N8-C9-F10 -61°,1.81
3,C1-C2-N4-C5 4°; C2-N4-C5-C6 85°; N7-N8-C9-F10 57°,3.77
4,C1-C2-N4-C5 -1°; C2-N4-C5-C6 -180°; N7-N8-C9-F10 180°,4.53
5,C1-C2-N4-C5 1°; C2-N4-C5-C6 -1°; N7-N8-C9-F10 180°,5.29